Effects of one substituent, computed (isolated molecules, 298.15 K, ±0.5 kcal/mol)

Bond dissociation enthalpy

substituent: molecule; product; bond dissociation enthalpy (kcal/mol)
- methylthio: CSC(C(N)=O)c1ccccc1; CS[CH]C(N)=O + [c]1ccccc1; 89.8
- mercapto: NC(=O)C(S)c1ccccc1; NC(=O)[CH]S + [c]1ccccc1; 87.0
- trifluoromethoxy: NC(=O)C(OC(F)(F)F)c1ccccc1; NC(=O)[CH]OC(F)(F)F + [c]1ccccc1; 96.2
- 4-methoxyphenyl: COc1ccc(C(C(N)=O)c2ccccc2)cc1; COc1ccc([CH]C(N)=O)cc1 + [c]1ccccc1; 85.3
- tert-butyl: CC(C)(C)C(C(N)=O)c1ccccc1; CC(C)(C)[CH]C(N)=O + [c]1ccccc1; 96.2
- H: NC(=O)Cc1ccccc1; [CH2]C(N)=O + [c]1ccccc1; 100.0
- 2-furyl: NC(=O)C(c1ccccc1)c1ccco1; NC(=O)[CH]c1ccco1 + [c]1ccccc1; 81.8

- chloromethyl: N#CC(N)(CCl)CCl; N#CC(N)([CH]Cl)CCl + [H]; 99.7
- H: N#CC(N)CCl; N#CC(N)[CH]Cl + [H]; 99.7
- phenoxy: N#CC(N)(CCl)Oc1ccccc1; N#CC(N)([CH]Cl)Oc1ccccc1 + [H]; 100.2
- difluoromethyl: N#CC(N)(CCl)C(F)F; N#CC(N)([CH]Cl)C(F)F + [H]; 99.7
- methyl: CC(N)(C#N)CCl; CC(N)(C#N)[CH]Cl + [H]; 99.7
- cyano: N#CC(N)(C#N)CCl; N#CC(N)(C#N)[CH]Cl + [H]; 100.5

Deprotonation enthalpy

substituent: molecule; product; deprotonation enthalpy (kcal/mol)
- methoxycarbonyl: COC(=O)CNC[N+](=O)[O-]; COC(=O)[CH-]NC[N+](=O)[O-]; 360.6
- carboxy: O=C(O)CNC[N+](=O)[O-]; O=C(O)[CH-]NC[N+](=O)[O-]; 357.3
- nitro: O=[N+]([O-])CNC[N+](=O)[O-]; O=[N+]([O-])[CH-]NC[N+](=O)[O-]; 344.4
- acetyl: CC(=O)CNC[N+](=O)[O-]; CC(=O)[CH-]NC[N+](=O)[O-]; 355.0
- cyano: N#CCNC[N+](=O)[O-]; N#C[CH-]NC[N+](=O)[O-]; 359.6
- formyl: O=CCNC[N+](=O)[O-]; O=C[CH-]NC[N+](=O)[O-]; 352.0
- carbamoyl: NC(=O)CNC[N+](=O)[O-]; NC(=O)[CH-]NC[N+](=O)[O-]; 363.6
- methylsulfonyl: CS(=O)(=O)CNC[N+](=O)[O-]; CS(=O)(=O)[CH-]NC[N+](=O)[O-]; 357.8